## Computed isomers (gas phase, 298.15 K)

### C11H12O3 (±3 kJ/mol)

{"isomer": "O=C(O)c1ccc(C2CC2)cc1CO", "enthalpy_above_the_lowest_of_these_kj_per_mol": 0.0}
{"isomer": "C=Cc1cc(OC)ccc1C(=O)OC", "enthalpy_above_the_lowest_of_these_kj_per_mol": 51.9}

### C10H12F3N5OS (±1.3 kJ/mol)

{"isomer": "C[C@H](CC(F)(F)F)O/N=C\\CN(C)c1nnsc1C#N", "enthalpy_above_the_lowest_of_these_kj_per_mol": 2.3}
{"isomer": "C[C@H](CC(F)(F)F)O/N=C/CN(C)c1nnsc1C#N", "enthalpy_above_the_lowest_of_these_kj_per_mol": 0.0}

### C10H10O2S (±2 kJ/mol)

{"isomer": "COCc1ccc(-c2cccs2)o1", "enthalpy_above_the_lowest_of_these_kj_per_mol": 52.0}
{"isomer": "COc1cc2ccc(SC)cc2o1", "enthalpy_above_the_lowest_of_these_kj_per_mol": 0.9}
{"isomer": "OCCc1ccc(-c2ccco2)s1", "enthalpy_above_the_lowest_of_these_kj_per_mol": 8.4}
{"isomer": "OCCc1ccc(-c2cccs2)o1", "enthalpy_above_the_lowest_of_these_kj_per_mol": 0.0}

### C13H26N4O3 (±1.3 kJ/mol)

{"isomer": "NCN(N)[C@H]1CCCN[C@H]1CO[C@H]1COC[C@@H]2OC[C@H]21", "enthalpy_above_the_lowest_of_these_kj_per_mol": 75.1}
{"isomer": "NCN(N)[C@H]1CCCN[C@H]1CO[C@H]1COC[C@@H]2OC[C@@H]21", "enthalpy_above_the_lowest_of_these_kj_per_mol": 10.0}
{"isomer": "NCN(N)[C@H]1CCCN[C@H]1CO[C@@H]1COC[C@@H]2OC[C@H]12", "enthalpy_above_the_lowest_of_these_kj_per_mol": 9.3}
{"isomer": "NCN(N)[C@H]1CCCN[C@H]1CO[C@@H]1COC[C@H]2OC[C@H]21", "enthalpy_above_the_lowest_of_these_kj_per_mol": 0.0}

### C9H14O3 (±0.9 kJ/mol)

{"isomer": "CC(=O)CCC(=O)/C=C\\CCO", "enthalpy_above_the_lowest_of_these_kj_per_mol": 5.7}
{"isomer": "CC(=O)CCC(=O)/C=C/CCO", "enthalpy_above_the_lowest_of_these_kj_per_mol": 0.0}

### C17H25NOS (±1.3 kJ/mol)

{"isomer": "c1cc(CS[C@H]2CC[C@@H]3CCCOC[C@@H]3CC2)ccn1", "enthalpy_above_the_lowest_of_these_kj_per_mol": 0.0}
{"isomer": "c1cc(CS[C@H]2CC[C@H]3CCCOC[C@H]3CC2)ccn1", "enthalpy_above_the_lowest_of_these_kj_per_mol": 6.6}
{"isomer": "c1cc(CS[C@H]2CC[C@H]3CCCOC[C@@H]3CC2)ccn1", "enthalpy_above_the_lowest_of_these_kj_per_mol": 7.8}
{"isomer": "c1cc(CS[C@H]2CC[C@@H]3CCCOC[C@H]3CC2)ccn1", "enthalpy_above_the_lowest_of_these_kj_per_mol": 0.6}